Electron affinities of radicals (computed, gas phase, 298.15 K, from a machine-learned potential, ±1.9 kJ/mol)

radical             anion                electron affinity (kJ/mol)
[CH2]C(=O)N=CC1CO1  [CH2-]C(=O)N=CC1CO1  214
[CH2]C(=O)N=CCC#N   [CH2-]C(=O)N=CCC#N   237
CC(=O)N=C[CH]C#N    CC(=O)N=C[CH-]C#N    318